Bond dissociation enthalpy by substituent, computed (gas phase, 298.15 K, ±0.6 kcal/mol):

substituent: molecule | product | bond dissociation enthalpy (kcal/mol)
- benzyl: c1ccc(CCNCCc2ccccc2)cc1 | [CH](Cc1ccccc1)NCCc1ccccc1 + [H] | 92.9
- methoxy: COCNCCc1ccccc1 | CO[CH]NCCc1ccccc1 + [H] | 93.7
- hydroxy: OCNCCc1ccccc1 | O[CH]NCCc1ccccc1 + [H] | 94.5
- acetamido: CC(=O)NCNCCc1ccccc1 | CC(=O)N[CH]NCCc1ccccc1 + [H] | 92.4
- methoxycarbonyl: COC(=O)CNCCc1ccccc1 | COC(=O)[CH]NCCc1ccccc1 + [H] | 79.6
- acetoxy: CC(=O)OCNCCc1ccccc1 | CC(=O)O[CH]NCCc1ccccc1 + [H] | 97.2
- fluoro: FCNCCc1ccccc1 | F[CH]NCCc1ccccc1 + [H] | 99.4
- carbamoyl: NC(=O)CNCCc1ccccc1 | NC(=O)[CH]NCCc1ccccc1 + [H] | 86.5
- amino: NCNCCc1ccccc1 | N[CH]NCCc1ccccc1 + [H] | 92.1
- cyano: N#CCNCCc1ccccc1 | N#C[CH]NCCc1ccccc1 + [H] | 82.2
- acetyl: CC(=O)CNCCc1ccccc1 | CC(=O)[CH]NCCc1ccccc1 + [H] | 74.1
- chloro: ClCNCCc1ccccc1 | Cl[CH]NCCc1ccccc1 + [H] | 95.7
- carboxy: O=C(O)CNCCc1ccccc1 | O=C(O)[CH]NCCc1ccccc1 + [H] | 78.5
- ethynyl: C#CCNCCc1ccccc1 | C#C[CH]NCCc1ccccc1 + [H] | 81.3
- bromo: BrCNCCc1ccccc1 | Br[CH]NCCc1ccccc1 + [H] | 97.4
- dimethylamino: CN(C)CNCCc1ccccc1 | CN(C)[CH]NCCc1ccccc1 + [H] | 92.4
- trifluoromethyl: FC(F)(F)CNCCc1ccccc1 | FC(F)(F)[CH]NCCc1ccccc1 + [H] | 90.5
- isopropyl: CC(C)CNCCc1ccccc1 | CC(C)[CH]NCCc1ccccc1 + [H] | 92.0
- formyl: O=CCNCCc1ccccc1 | O=C[CH]NCCc1ccccc1 + [H] | 72.4
- aminomethyl: NCCNCCc1ccccc1 | NC[CH]NCCc1ccccc1 + [H] | 90.3
- ethyl: CCCNCCc1ccccc1 | CC[CH]NCCc1ccccc1 + [H] | 91.9
- H: CNCCc1ccccc1 | [CH2]NCCc1ccccc1 + [H] | 92.1
- nitro: O=[N+]([O-])CNCCc1ccccc1 | O=[N+]([O-])[CH]NCCc1ccccc1 + [H] | 82.9
- methylthio: CSCNCCc1ccccc1 | CS[CH]NCCc1ccccc1 + [H] | 89.8
- vinyl: C=CCNCCc1ccccc1 | C=C[CH]NCCc1ccccc1 + [H] | 77.1
- methyl: CCNCCc1ccccc1 | C[CH]NCCc1ccccc1 + [H] | 92.0
- cyclopropyl: c1ccc(CCNCC2CC2)cc1 | [CH](NCCc1ccccc1)C1CC1 + [H] | 91.3
- phenyl: c1ccc(CCNCc2ccccc2)cc1 | [CH](NCCc1ccccc1)c1ccccc1 + [H] | 80.6
- mercapto: SCNCCc1ccccc1 | S[CH]NCCc1ccccc1 + [H] | 89.2
- tert-butyl: CC(C)(C)CNCCc1ccccc1 | CC(C)(C)[CH]NCCc1ccccc1 + [H] | 92.4
- methylsulfonyl: CS(=O)(=O)CNCCc1ccccc1 | CS(=O)(=O)[CH]NCCc1ccccc1 + [H] | 87.4
- hydroxymethyl: OCCNCCc1ccccc1 | OC[CH]NCCc1ccccc1 + [H] | 92.9

- methylsulfinyl: CS(=O)C(=O)CCC=O | CS(=O)C(=O)CC[C]=O + [H] | 90.8
- 2-thienyl: O=CCCC(=O)c1cccs1 | O=[C]CCC(=O)c1cccs1 + [H] | 90.1
- nitro: O=CCCC(=O)[N+](=O)[O-] | O=[C]CCC(=O)[N+](=O)[O-] + [H] | 90.9
- trimethylsilyl: C[Si](C)(C)C(=O)CCC=O | C[Si](C)(C)C(=O)CC[C]=O + [H] | 90.4
- 4-aminophenyl: Nc1ccc(C(=O)CCC=O)cc1 | Nc1ccc(C(=O)CC[C]=O)cc1 + [H] | 89.9
- 4-chlorophenyl: O=CCCC(=O)c1ccc(Cl)cc1 | O=[C]CCC(=O)c1ccc(Cl)cc1 + [H] | 90.2
- isopropenyl: C=C(C)C(=O)CCC=O | C=C(C)C(=O)CC[C]=O + [H] | 90.1
- dihydroxyboryl: O=CCCC(=O)B(O)O | O=[C]CCC(=O)B(O)O + [H] | 88.1
- tert-butyl: CC(C)(C)C(=O)CCC=O | CC(C)(C)C(=O)CC[C]=O + [H] | 90.2
- ethyl: CCC(=O)CCC=O | CCC(=O)CC[C]=O + [H] | 90.3
- 2-oxopropyl: CC(=O)CC(=O)CCC=O | CC(=O)CC(=O)CC[C]=O + [H] | 90.6
- carboxymethyl: O=CCCC(=O)CC(=O)O | O=[C]CCC(=O)CC(=O)O + [H] | 90.6
- phenyl: O=CCCC(=O)c1ccccc1 | O=[C]CCC(=O)c1ccccc1 + [H] | 90.1
- 4-fluorophenyl: O=CCCC(=O)c1ccc(F)cc1 | O=[C]CCC(=O)c1ccc(F)cc1 + [H] | 90.2
- dimethylamino: CN(C)C(=O)CCC=O | CN(C)C(=O)CC[C]=O + [H] | 90.1
- fluoromethyl: O=CCCC(=O)CF | O=[C]CCC(=O)CF + [H] | 90.3
- allyl: C=CCC(=O)CCC=O | C=CCC(=O)CC[C]=O + [H] | 90.4
- 4-methoxyphenyl: COc1ccc(C(=O)CCC=O)cc1 | COc1ccc(C(=O)CC[C]=O)cc1 + [H] | 90.0
- oxiranyl: O=CCCC(=O)C1CO1 | O=[C]CCC(=O)C1CO1 + [H] | 90.6
- cyano: N#CC(=O)CCC=O | N#CC(=O)CC[C]=O + [H] | 90.7
- cyclopropyl: O=CCCC(=O)C1CC1 | O=[C]CCC(=O)C1CC1 + [H] | 90.0
- cyclobutyl: O=CCCC(=O)C1CCC1 | O=[C]CCC(=O)C1CCC1 + [H] | 90.2
- methyl: CC(=O)CCC=O | CC(=O)CC[C]=O + [H] | 90.3
- hydroxy: O=CCCC(=O)O | O=[C]CCC(=O)O + [H] | 90.3
- formyl: O=CCCC(=O)C=O | O=[C]CCC(=O)C=O + [H] | 90.4
- mercapto: O=CCCC(=O)S | O=[C]CCC(=O)S + [H] | 90.3
- 4-cyanophenyl: N#Cc1ccc(C(=O)CCC=O)cc1 | N#Cc1ccc(C(=O)CC[C]=O)cc1 + [H] | 90.4
- carbamoyl: NC(=O)C(=O)CCC=O | NC(=O)C(=O)CC[C]=O + [H] | 90.2
- acetamido: CC(=O)NC(=O)CCC=O | CC(=O)NC(=O)CC[C]=O + [H] | 90.4
- ethynyl: C#CC(=O)CCC=O | C#CC(=O)CC[C]=O + [H] | 90.2
- chloro: O=CCCC(=O)Cl | O=[C]CCC(=O)Cl + [H] | 90.5
- methylsulfonyl: CS(=O)(=O)C(=O)CCC=O | CS(=O)(=O)C(=O)CC[C]=O + [H] | 90.4
- silyl: O=CCCC(=O)[SiH3] | O=[C]CCC(=O)[SiH3] + [H] | 90.4
- phenoxy: O=CCCC(=O)Oc1ccccc1 | O=[C]CCC(=O)Oc1ccccc1 + [H] | 90.4
- trifluoromethoxy: O=CCCC(=O)OC(F)(F)F | O=[C]CCC(=O)OC(F)(F)F + [H] | 90.7
- methylthio: CSC(=O)CCC=O | CSC(=O)CC[C]=O + [H] | 90.1
- 2-hydroxyethyl: O=CCCC(=O)CCO | O=[C]CCC(=O)CCO + [H] | 90.4
- isopropyl: CC(C)C(=O)CCC=O | CC(C)C(=O)CC[C]=O + [H] | 90.2
- fluoro: O=CCCC(=O)F | O=[C]CCC(=O)F + [H] | 90.6
- 4-methylphenyl: Cc1ccc(C(=O)CCC=O)cc1 | Cc1ccc(C(=O)CC[C]=O)cc1 + [H] | 90.0

- carbamoyl: COc1ccc(CCCC(N)=O)cc1 | COc1ccc(CC[CH]C(N)=O)cc1 + [H] | 94.9
- bromo: COc1ccc(CCCBr)cc1 | COc1ccc(CC[CH]Br)cc1 + [H] | 99.2
- 2-thienyl: COc1ccc(CCCc2cccs2)cc1 | COc1ccc(CC[CH]c2cccs2)cc1 + [H] | 85.0
- methylsulfinyl: COc1ccc(CCCS(C)=O)cc1 | COc1ccc(CC[CH]S(C)=O)cc1 + [H] | 98.6
- H: CCCc1ccc(OC)cc1 | [CH2]CCc1ccc(OC)cc1 + [H] | 101.5
- chloro: COc1ccc(CCCCl)cc1 | COc1ccc(CC[CH]Cl)cc1 + [H] | 98.1
- carboxy: COc1ccc(CCCC(=O)O)cc1 | COc1ccc(CC[CH]C(=O)O)cc1 + [H] | 94.5